**Vibrations of CN(C)c1nccc(C(N)=O)n1, C7H10N4O, computed (isolated molecules, harmonic)**

Frequencies (harmonic, cm-1): 52, 68, 92, 115, 129, 161, 165, 227, 278, 283, 353, 395, 444, 460, 557, 569, 577, 624, 658, 735, 791, 814, 864, 871, 994, 1009, 1031, 1087, 1094, 1100, 1134, 1171, 1204, 1238, 1242, 1304, 1380, 1399, 1445, 1453, 1478, 1492, 1494, 1514, 1517, 1572, 1593, 1620, 1635, 1770, 3012, 3017, 3107, 3110, 3154, 3173, 3175, 3246, 3599, 3748
Zero-point energy: 464.1 kJ/mol
Entropy at 298.15 K (vibrations below 60 cm^-1 counted as 60): 452.9 J/(mol K)
Rotational constants (GHz): 1.817, 0.648, 0.481